**Calculated electron affinities of radicals (gas phase, 298.15 K, ±2 kJ/mol)**

{"radical": "CC[CH]C(=O)C(C)=O", "anion": "CC[CH-]C(=O)C(C)=O", "electron_affinity_kj_per_mol": 210}
{"radical": "[CH2]C(=O)C(=O)CCC", "anion": "[CH2-]C(=O)C(=O)CCC", "electron_affinity_kj_per_mol": 222}
{"radical": "[O]CC=CC(=O)CC(F)(F)F", "anion": "O=C(C=CC[O-])CC(F)(F)F", "electron_affinity_kj_per_mol": 257}
{"radical": "O=C([CH]C(F)(F)F)C=CCO", "anion": "O=C(C=CCO)[CH-]C(F)(F)F", "electron_affinity_kj_per_mol": 316}
{"radical": "[O]CCc1ncc(Br)s1", "anion": "[O-]CCc1ncc(Br)s1", "electron_affinity_kj_per_mol": 264}
{"radical": "[O]C(=O)c1cc(C(F)(F)F)cc(C=O)n1", "anion": "O=Cc1cc(C(F)(F)F)cc(C(=O)[O-])n1", "electron_affinity_kj_per_mol": 402}
{"radical": "[CH2]S(=O)C(=N)CCl", "anion": "[CH2-]S(=O)C(=N)CCl", "electron_affinity_kj_per_mol": 232}
{"radical": "[NH]Cc1cccc(C(=O)OCN)c1", "anion": "[NH-]Cc1cccc(C(=O)OCN)c1", "electron_affinity_kj_per_mol": 119}
{"radical": "O=NOCC(O)C[S]", "anion": "O=NOCC(O)C[S-]", "electron_affinity_kj_per_mol": 268}